# Computed reaction enthalpies from bond strengths (gas phase, 298.15 K, bond dissociation enthalpies in kJ/mol, ±2 kJ/mol)

C=C(CCl)C1CC1 + CCl (chloromethane) -> C (methane) + C=C(CCl)C1(Cl)CC1; broken H-C in C=C(CCl)C1CC1 403, C-Cl in CCl (chloromethane) 350; formed H-C in C (methane) 438, C-Cl in C=C(CCl)C1(Cl)CC1 334; ΔH 753 - 772 = -19 kJ/mol